Computed reaction enthalpies from bond strengths (isolated molecules, 298.15 K, bond dissociation enthalpies in kJ/mol, ±1.9 kJ/mol):

OC(S)C1CCC1 + F → OC(F)S + C1CCC1: ΔH 43.2 kJ/mol
  broken: C-C in OC(S)C1CCC1 359.7, F-H in F 570.3
  formed: C-F in OC(F)S 469.2, C-H in C1CCC1 417.6